Calculated positions (Å) and forces (kcal/mol/Å, ±0.2), distorted molecules. Atoms in the order of the SMILES, hydrogens last

COC[C@](N)(O)CC(=O)O

Energy above the relaxed shape: 10.7 kcal/mol

atom x y z Fx Fy Fz
C1 -0.739 2.038 2.310 -38.7 -17.5 -12.1
O2 -0.068 1.255 1.345 -24.5 -22.6 -12.1
C3 -0.931 0.151 0.904 62.4 1.4 13.0
C4 -0.096 -0.724 -0.073 5.0 66.0 11.7
N5 -0.846 -1.852 -0.331 -6.2 -58.4 -20.2
O6 1.114 -1.014 0.570 7.9 -36.3 -10.3
C7 0.197 0.105 -1.397 -47.5 5.5 32.9
C8 1.133 -0.629 -2.225 27.9 -61.1 -48.1
O9 0.957 -1.775 -2.679 5.6 54.9 23.0
O10 2.287 0.043 -2.488 -50.0 31.5 40.2
H11 -1.702 2.478 1.896 25.2 -9.6 9.3
H12 -0.078 2.808 2.595 14.7 20.7 8.5
H13 -1.004 1.413 3.179 1.6 6.4 -3.3
H14 -1.172 -0.473 1.779 -3.5 4.3 -5.8
H15 -1.781 0.519 0.411 -30.3 12.9 -11.4
H16 -0.790 -2.498 0.461 -3.3 10.4 -3.6
H17 -0.438 -2.385 -1.117 -7.4 11.6 8.4
H18 1.429 -0.238 0.996 7.0 25.9 12.5
H19 0.575 1.094 -1.120 -1.8 -7.0 -2.0
H20 -0.796 0.201 -1.904 21.6 -0.6 4.3
H21 2.795 -0.513 -3.015 34.4 -38.3 -34.9

CC(=O)[C@H]1N[C@@H]1F

Energy above the relaxed shape: 3.4 kcal/mol

atom x y z Fx Fy Fz
C1 -0.463 -1.862 -0.384 -33.0 -23.3 6.2
C2 -0.236 -0.439 -0.642 0.6 44.2 -32.3
O3 -0.648 0.173 -1.649 15.7 -29.4 45.2
C4 0.593 0.295 0.387 -34.9 3.9 -39.0
N5 1.122 1.572 -0.069 5.8 16.2 -6.8
C6 0.011 1.593 0.805 2.0 -2.0 -2.6
F7 0.248 2.019 2.055 3.9 5.2 10.7
H8 -1.169 -2.287 -1.094 3.8 1.4 -3.2
H9 0.445 -2.430 -0.394 15.6 -3.9 -3.6
H10 -0.892 -2.037 0.613 3.5 7.4 -2.3
H11 1.186 -0.282 1.033 15.4 -10.5 18.9
H12 0.812 1.754 -1.035 2.6 -5.4 11.8
H13 -0.958 1.925 0.461 -1.1 -3.9 -3.2

C=CC/C(CCN)=N\C

Energy above the relaxed shape: 43.5 kcal/mol

atom x y z Fx Fy Fz
C1 -1.228 -2.770 -1.592 -51.2 112.2 62.3
C2 -0.665 -2.117 -0.484 25.8 -105.7 -74.9
C3 -1.182 -0.964 0.222 -19.9 0.0 40.8
C4 -0.127 0.099 0.275 23.3 81.7 -48.2
C5 0.864 0.136 1.426 8.3 -22.7 -39.2
C6 1.982 1.229 1.326 -27.6 -70.3 83.0
N7 1.398 2.489 1.643 -56.9 -15.3 -48.9
N8 0.017 1.077 -0.620 -36.0 -62.1 15.5
C9 -0.932 1.002 -1.818 -11.1 174.7 137.0
H10 -0.805 -3.585 -2.059 18.5 -35.3 -18.5
H11 -2.233 -2.301 -1.994 48.2 -28.5 14.0
H12 0.303 -2.651 -0.165 -31.8 29.4 -0.9
H13 -2.142 -0.656 -0.246 15.4 2.6 9.3
H14 -1.384 -1.298 1.296 0.9 12.9 -27.9
H15 0.215 0.232 2.256 -2.7 5.0 34.2
H16 1.314 -0.885 1.427 -2.7 13.1 7.7
H17 2.647 0.962 2.216 -7.0 6.9 -33.5
H18 2.433 1.029 0.395 21.9 10.9 -27.3
H19 2.125 3.118 1.691 36.8 48.1 2.2
H20 0.828 2.691 0.780 14.6 7.0 29.6
H21 -0.990 0.148 -2.186 -9.3 -174.3 -76.0
H22 -1.972 1.376 -1.517 30.4 -13.3 -6.4
H23 -0.545 1.720 -2.461 11.8 23.2 -33.8

N#C[C@H](Cc1ccncc1)C(=O)O

Energy above the relaxed shape: 6.4 kcal/mol

atom x y z Fx Fy Fz
N1 -2.498 1.838 -0.832 -23.4 -1.8 -5.4
C2 -1.377 1.848 -0.592 29.8 6.2 7.6
C3 0.077 1.894 -0.348 -12.9 -9.1 3.4
C4 0.774 0.706 -1.056 22.7 19.3 29.5
C5 0.332 -0.620 -0.547 16.5 18.8 -5.2
C6 1.040 -1.269 0.428 -27.7 -40.6 9.6
C7 0.548 -2.524 0.867 36.2 36.9 15.6
N8 -0.526 -3.086 0.414 -35.4 -27.5 -22.0
C9 -1.176 -2.481 -0.591 1.1 18.9 4.9
C10 -0.780 -1.224 -1.056 -51.7 -19.8 -49.5
C11 0.441 1.935 1.132 -16.3 3.5 -9.9
O12 1.557 1.784 1.510 29.0 -5.7 7.6
O13 -0.580 2.199 1.941 -2.1 -0.6 22.7
H14 0.450 2.828 -0.758 1.6 2.7 -3.3
H15 0.602 0.835 -2.086 -8.1 -2.2 -31.2
H16 1.856 0.839 -0.899 -8.9 -1.9 1.0
H17 1.880 -0.853 0.893 26.7 13.0 10.2
H18 1.056 -3.034 1.674 2.6 -1.7 0.6
H19 -2.070 -2.959 -0.992 7.7 0.4 3.8
H20 -1.364 -0.785 -1.931 20.4 -10.0 32.4
H21 -0.223 2.186 2.862 -7.8 1.4 -22.2